## Conformers (calculated, isolated molecules, atoms numbered as in the SMILES, hydrogens last, ±0.4 kJ/mol)

### C=C/C=C(/C)Cl

conformer: shape; energy above the lowest (kJ/mol)
1: C1-C2-C3-C4 -180°; 0.0
2: C1-C2-C3-C4 -27°; 17.2

### C=C/C=C(/C)F

1: C1-C2-C3-C4 180°; 0.0
2: C1-C2-C3-C4 -1°; 11.6

### C=C/C=C(\C)F

1: C1-C2-C3-C4 180°; 0.0
2: C1-C2-C3-C4 -42°; 12.0

### C=C/C=C(/C)c1cccs1

conformer: shape | energy above the lowest (kJ/mol)
1: C1-C2-C3-C4 174°; C3-C4-C6-C7 -42° | 0.0
2: C1-C2-C3-C4 -40°; C3-C4-C6-C7 -51° | 19.9

### C=CC/C(C)=C\C(C)(C)C

1: C1-C2-C3-C4 -118°; C2-C3-C4-C5 73°; C4-C6-C7-C8 -68° | 0.0
2: C1-C2-C3-C4 14°; C2-C3-C4-C5 76°; C4-C6-C7-C8 55° | 0.5
3: C1-C2-C3-C4 -129°; C2-C3-C4-C5 -69°; C4-C6-C7-C8 -58° | 3.7
4: C1-C2-C3-C4 -115°; C2-C3-C4-C5 84°; C4-C6-C7-C8 -10° | 3.9

### C=CC/C(C)=C/COC

1: C1-C2-C3-C4 119°; C2-C3-C4-C5 -67°; C4-C6-C7-O8 117°; C6-C7-O8-C9 -71° | 0.0
2: C1-C2-C3-C4 118°; C2-C3-C4-C5 -68°; C4-C6-C7-O8 -120°; C6-C7-O8-C9 71° | 0.2
3: C1-C2-C3-C4 119°; C2-C3-C4-C5 -66°; C4-C6-C7-O8 130°; C6-C7-O8-C9 177° | 1.5
4: C1-C2-C3-C4 -117°; C2-C3-C4-C5 70°; C4-C6-C7-O8 -116°; C6-C7-O8-C9 -175° | 1.6
5: C1-C2-C3-C4 117°; C2-C3-C4-C5 -70°; C4-C6-C7-O8 -132°; C6-C7-O8-C9 -177° | 1.7